## Calculated bond lengths and angles (gas phase, atoms numbered as in the SMILES, hydrogens last)

### CC(=O)Nc1ccc2nc(C(N)=O)[nH]c2c1

bond: length (Å)
C1-C2: 1.510
C2=O3: 1.215
C2-N4: 1.370
N4-C5: 1.406
C5:C6: 1.416
C6:C7: 1.378
C7:C8: 1.398
C8:N9: 1.383
N9:C10: 1.310
C10-C11: 1.482
C11-N12: 1.346
C11=O13: 1.220
C10:N14: 1.361
N14:C15: 1.372
C15:C16: 1.394
C16:C5: 1.387
C15:C8: 1.406
C1-H17: 1.089
C1-H18: 1.085
C1-H19: 1.090
N4-H20: 1.004
C6-H21: 1.083
C7-H22: 1.080
N12-H23: 1.004
N12-H24: 1.002
N14-H25: 1.005
C16-H26: 1.076

angle: value (degrees)
C1-C2-O3: 122.3
C1-C2-N4: 113.9
O3-C2-N4: 123.8
C2-N4-C5: 128.5
N4-C5-C6: 115.9
N4-C5-C16: 122.8
C6-C5-C16: 121.3
C5-C6-C7: 122.0
C6-C7-C8: 117.8
C7-C8-N9: 130.2
C7-C8-C15: 119.3
N9-C8-C15: 110.4
C8-N9-C10: 104.1
N9-C10-C11: 126.4

### COC(=O)[C@@H]1CC[C@H]([Si](C)(C)C)C1=O

bond: length (Å)
C1-O2: 1.433
O2-C3: 1.336
C3=O4: 1.206
C3-C5: 1.503
C5-C6: 1.524
C6-C7: 1.536
C7-C8: 1.536
C8-Si9: 1.908
Si9-C10: 1.869
Si9-C11: 1.861
Si9-C12: 1.865
C8-C13: 1.504
C13=O14: 1.208
C13-C5: 1.543
C1-H15: 1.084
C1-H16: 1.087
C1-H17: 1.087
C5-H18: 1.092
C6-H19: 1.089
C6-H20: 1.088
C7-H21: 1.092
C7-H22: 1.090
C8-H23: 1.093
C10-H24: 1.091
C10-H25: 1.091
C10-H26: 1.091
C11-H27: 1.091
C11-H28: 1.091
C11-H29: 1.089
C12-H30: 1.091
C12-H31: 1.091
C12-H32: 1.092

angle: value (degrees)
C1-O2-C3: 114.4
O2-C3-O4: 123.9
O2-C3-C5: 111.8
O4-C3-C5: 124.3
C3-C5-C6: 115.1
C3-C5-C13: 109.8
C6-C5-C13: 104.2
C5-C6-C7: 104.4
C6-C7-C8: 104.3
C7-C8-Si9: 114.2
C7-C8-C13: 105.0
Si9-C8-C13: 111.2
C8-Si9-C10: 106.4
C8-Si9-C11: 108.6

### CO/C=N/CCF

bond: length (Å)
C1-O2: 1.428
O2-C3: 1.336
C3=N4: 1.263
N4-C5: 1.448
C5-C6: 1.508
C6-F7: 1.388
C1-H8: 1.084
C1-H9: 1.087
C1-H10: 1.088
C3-H11: 1.089
C5-H12: 1.091
C5-H13: 1.097
C6-H14: 1.088
C6-H15: 1.089

angle: value (degrees)
C1-O2-C3: 115.0
O2-C3-N4: 123.8
C3-N4-C5: 116.0
N4-C5-C6: 110.5
C5-C6-F7: 109.5